**Effects of one substituent (calculated, isolated molecules, 298.15 K, ±0.6 kcal/mol)**

Hydrolysis of the C(=O)-N bond with O:

substituent: molecule | product | reaction enthalpy (kcal/mol)
- 4-chlorophenyl: CCN(C(=O)O)c1ccc(Cl)cc1 | CCNc1ccc(Cl)cc1 + O=C(O)O | 4.1
- 2-hydroxyethyl: CCN(CCO)C(=O)O | CCNCCO + O=C(O)O | 9.2
- 4-methylphenyl: CCN(C(=O)O)c1ccc(C)cc1 | CCNc1ccc(C)cc1 + O=C(O)O | 5.1
- H: CCNC(=O)O | CCN + O=C(O)O | 9.6
- carboxy: CCN(C(=O)O)C(=O)O | CCNC(=O)O + O=C(O)O | 1.7
- tert-butyl: CCN(C(=O)O)C(C)(C)C | CCNC(C)(C)C + O=C(O)O | 5.6
- 4-fluorophenyl: CCN(C(=O)O)c1ccc(F)cc1 | CCNc1ccc(F)cc1 + O=C(O)O | 5.0

Oxidation of the sulfur atom with hydrogen peroxide with OO:

- H: CSCS(C)(=O)=O | CS(=O)CS(C)(=O)=O + O | -49.4
- dimethylamino: CN(C)CSCS(C)(=O)=O | CN(C)CS(=O)CS(C)(=O)=O + O | -46.7
- methyl: CCSCS(C)(=O)=O | CCS(=O)CS(C)(=O)=O + O | -49.5
- trifluoromethyl: CS(=O)(=O)CSCC(F)(F)F | CS(=O)(=O)CS(=O)CC(F)(F)F + O | -45.9
- cyclopropyl: CS(=O)(=O)CSCC1CC1 | CS(=O)(=O)CS(=O)CC1CC1 + O | -47.4
- ethyl: CCCSCS(C)(=O)=O | CCCS(=O)CS(C)(=O)=O + O | -49.0
- acetyl: CC(=O)CSCS(C)(=O)=O | CC(=O)CS(=O)CS(C)(=O)=O + O | -49.0
- acetamido: CC(=O)NCSCS(C)(=O)=O | CC(=O)NCS(=O)CS(C)(=O)=O + O | -47.4
- formyl: CS(=O)(=O)CSCC=O | CS(=O)(=O)CS(=O)CC=O + O | -48.2
- methoxycarbonyl: COC(=O)CSCS(C)(=O)=O | COC(=O)CS(=O)CS(C)(=O)=O + O | -46.6
- amino: CS(=O)(=O)CSCN | CS(=O)(=O)CS(=O)CN + O | -48.9
- mercapto: CS(=O)(=O)CSCS | CS(=O)(=O)CS(=O)CS + O | -49.7

Proton affinity:

substituent: molecule | product | proton affinity (kcal/mol)
- methylsulfonyl: CS(=O)(=O)COc1cccc(Cl)c1 | CS(=O)(=O)C[OH+]c1cccc(Cl)c1 | 183.9
- methoxy: COCOc1cccc(Cl)c1 | COC[OH+]c1cccc(Cl)c1 | 188.1
- phenyl: Clc1cccc(OCc2ccccc2)c1 | Clc1cccc([OH+]Cc2ccccc2)c1 | 192.2
- trifluoromethyl: FC(F)(F)COc1cccc(Cl)c1 | FC(F)(F)C[OH+]c1cccc(Cl)c1 | 174.4
- H: COc1cccc(Cl)c1 | C[OH+]c1cccc(Cl)c1 | 183.0
- chloro: ClCOc1cccc(Cl)c1 | ClC[OH+]c1cccc(Cl)c1 | 176.6
- nitro: O=[N+]([O-])COc1cccc(Cl)c1 | O=[N+]([O-])C[OH+]c1cccc(Cl)c1 | 174.7
- acetyl: CC(=O)COc1cccc(Cl)c1 | CC(=O)C[OH+]c1cccc(Cl)c1 | 193.6
- benzyl: Clc1cccc(OCCc2ccccc2)c1 | Clc1cccc([OH+]CCc2ccccc2)c1 | 196.4
- carboxy: O=C(O)COc1cccc(Cl)c1 | O=C(O)C[OH+]c1cccc(Cl)c1 | 188.9
- cyano: N#CCOc1cccc(Cl)c1 | N#CC[OH+]c1cccc(Cl)c1 | 171.7
- methoxycarbonyl: COC(=O)COc1cccc(Cl)c1 | COC(=O)C[OH+]c1cccc(Cl)c1 | 193.3